# Conformers (calculated, isolated molecules, atoms numbered as in the SMILES, hydrogens last, ±0.004 eV)

## CC(=O)CCCCCN

conformer	shape	energy above the lowest (eV)
1	C1-C2-C4-C5 -177°; C2-C4-C5-C6 74°; C4-C5-C6-C7 -169°; C5-C6-C7-C8 61°; C6-C7-C8-N9 55°	0.000
2	C1-C2-C4-C5 169°; C2-C4-C5-C6 -71°; C4-C5-C6-C7 179°; C5-C6-C7-C8 -179°; C6-C7-C8-N9 179°	0.046
3	C1-C2-C4-C5 168°; C2-C4-C5-C6 -72°; C4-C5-C6-C7 178°; C5-C6-C7-C8 179°; C6-C7-C8-N9 -65°	0.049
4	C1-C2-C4-C5 179°; C2-C4-C5-C6 179°; C4-C5-C6-C7 179°; C5-C6-C7-C8 -180°; C6-C7-C8-N9 64°	0.058
5	C1-C2-C4-C5 169°; C2-C4-C5-C6 -72°; C4-C5-C6-C7 174°; C5-C6-C7-C8 59°; C6-C7-C8-N9 56°	0.058

## O=C(O)CC(=O)CCC(=O)CO

conformer	shape	energy above the lowest (eV)
1	O1-C2-O3-H13 0°; O1-C2-C4-C5 5°; C2-C4-C5-O6 110°; C4-C5-C7-C8 -177°; C5-C7-C8-C9 65°; hydrogen bond O12-H···O10 2.04 Å	0.000
2	O1-C2-O3-H13 -1°; O1-C2-C4-C5 -2°; C2-C4-C5-O6 124°; C4-C5-C7-C8 -164°; C5-C7-C8-C9 63°; hydrogen bond O12-H···O10 2.04 Å	0.006
3	O1-C2-O3-H13 174°; O1-C2-C4-C5 -161°; C2-C4-C5-O6 -19°; C4-C5-C7-C8 154°; C5-C7-C8-C9 -63°; hydrogen bond O3-H···O6 1.76 Å; hydrogen bond O12-H···O10 2.05 Å	0.014
4	O1-C2-O3-H13 0°; O1-C2-C4-C5 5°; C2-C4-C5-O6 104°; C4-C5-C7-C8 171°; C5-C7-C8-C9 174°; hydrogen bond O12-H···O10 2.02 Å	0.068
5	O1-C2-O3-H13 0°; O1-C2-C4-C5 8°; C2-C4-C5-O6 103°; C4-C5-C7-C8 162°; C5-C7-C8-C9 168°; hydrogen bond O12-H···O10 2.03 Å	0.069

## C=CC[C@@]12[C@@H](C[C@@H]3CC[C@H]3C(F)(F)F)CC[C@@H]1[C@H](F)SN2CCO

conformer	shape	energy above the lowest (eV)
1	C1-C2-C3-C4 131°; C2-C3-C4-C5 49°; C4-C5-C6-C7 -166°; C5-C6-C7-C8 -78°; C9-C10-C11-F12 51°	0.000
2	C1-C2-C3-C4 -117°; C2-C3-C4-C5 -66°; C4-C5-C6-C7 -175°; C5-C6-C7-C8 -81°; C9-C10-C11-F12 -69°	0.036
3	C1-C2-C3-C4 -85°; C2-C3-C4-C5 -164°; C4-C5-C6-C7 -175°; C5-C6-C7-C8 172°; C9-C10-C11-F12 -70°	0.061
4	C1-C2-C3-C4 125°; C2-C3-C4-C5 -59°; C4-C5-C6-C7 -96°; C5-C6-C7-C8 -79°; C9-C10-C11-F12 169°	0.061
5	C1-C2-C3-C4 106°; C2-C3-C4-C5 80°; C4-C5-C6-C7 -177°; C5-C6-C7-C8 175°; C9-C10-C11-F12 57°	0.075

## C=CC[C@@]12[C@@H](C[C@H]3CC[C@@H]3C(F)(F)F)CC[C@@H]1[C@H](F)SN2CCO

conformer	shape	energy above the lowest (eV)
1	C1-C2-C3-C4 113°; C2-C3-C4-C5 -175°; C4-C5-C6-C7 -170°; C5-C6-C7-C8 177°; C9-C10-C11-F12 71°	0.000
2	C1-C2-C3-C4 -9°; C2-C3-C4-C5 -172°; C4-C5-C6-C7 -166°; C5-C6-C7-C8 72°; C9-C10-C11-F12 -50°	0.056
3	C1-C2-C3-C4 105°; C2-C3-C4-C5 -171°; C4-C5-C6-C7 -173°; C5-C6-C7-C8 68°; C9-C10-C11-F12 70°	0.085
4	C1-C2-C3-C4 140°; C2-C3-C4-C5 -68°; C4-C5-C6-C7 91°; C5-C6-C7-C8 80°; C9-C10-C11-F12 -169°	0.123
5	C1-C2-C3-C4 -121°; C2-C3-C4-C5 -60°; C4-C5-C6-C7 -163°; C5-C6-C7-C8 162°; C9-C10-C11-F12 -66°	0.215

## CCc1cnnnc1C(=O)c1cccc(C(N)=O)c1

conformer	shape	energy above the lowest (eV)
1	C1-C2-C3-C4 85°; N7-C8-C9-O10 -137°; C8-C9-C11-C12 -170°; C14-C15-C16-N17 159°; C15-C16-N17-H29 -172°	0.000
2	C1-C2-C3-C4 -109°; N7-C8-C9-O10 -130°; C8-C9-C11-C12 -173°; C14-C15-C16-N17 160°; C15-C16-N17-H29 -173°	0.009
3	C1-C2-C3-C4 109°; N7-C8-C9-O10 131°; C8-C9-C11-C12 174°; C14-C15-C16-N17 -161°; C15-C16-N17-H29 173°	0.009
4	C1-C2-C3-C4 84°; N7-C8-C9-O10 -135°; C8-C9-C11-C12 15°; C14-C15-C16-N17 165°; C15-C16-N17-H29 -18°	0.040
5	C1-C2-C3-C4 -109°; N7-C8-C9-O10 -130°; C8-C9-C11-C12 14°; C14-C15-C16-N17 -162°; C15-C16-N17-H29 18°	0.040